Relaxed molecules, computed positions (Å). Atoms in no particular order

Positions:
C1 2.122 -1.221 0.625
H2 -1.026 -2.173 -0.249
C3 -1.878 1.888 -0.573
H4 -1.687 2.351 0.395
H5 2.790 0.806 0.779
C6 -0.349 -0.137 -0.093
H7 -2.897 2.094 -0.881
C8 -0.194 -1.523 -0.024
O9 -2.604 -0.366 -0.734
H10 3.065 -1.670 0.900
H11 0.615 1.772 0.148
C12 -1.692 0.395 -0.489
C13 0.727 0.699 0.198
C14 1.036 -2.031 0.333
C15 1.957 0.156 0.555
F16 1.195 -3.361 0.401
H17 -1.181 2.321 -1.290

Bonds of each atom but hydrogen, with their lengths:
C1: H10 1.080, C14 1.386, C15 1.389
C3: H4 1.090, H7 1.084, C12 1.507, H17 1.090
C6: C8 1.396, C12 1.498, C13 1.393
C8: H2 1.080, C6 1.396, C14 1.378
O9: C12 1.213
C12: C3 1.507, C6 1.498, O9 1.213
C13: C6 1.393, H11 1.080, C15 1.391
C14: C1 1.386, C8 1.378, F16 1.341
C15: C1 1.389, H5 1.080, C13 1.391
F16: C14 1.341

Double bond: O9=C12
Aromatic bonds: C1:C14, C1:C15, C6:C8, C6:C13, C8:C14, C13:C15

SMILES: CC(=O)c1cccc(F)c1

Atoms in the order of the SMILES: C3, C12, O9, C6, C13, C15, C1, C14, F16, C8


Positions:
H1 0.208 -1.074 1.188
H2 -2.666 0.231 -0.911
F3 2.124 1.025 -0.478
H4 -1.813 -1.278 -1.256
C5 0.418 -0.215 0.566
C6 -1.899 -0.452 -0.551
F7 2.327 -1.125 -0.434
N8 -0.372 0.982 0.858
F9 2.608 0.023 1.365
C10 -0.588 0.259 -0.405
H11 0.190 1.809 0.690
C12 1.872 -0.071 0.251
H13 -2.218 -0.844 0.413
H14 -0.192 0.728 -1.297

Bonds of each atom but hydrogen, with their lengths:
F3: C12 1.340
C5: H1 1.081, N8 1.464, C10 1.476, C12 1.495
C6: H2 1.088, H4 1.089, C10 1.499, H13 1.088
F7: C12 1.337
N8: C5 1.464, C10 1.471, H11 1.014
F9: C12 1.338
C10: C5 1.476, C6 1.499, N8 1.471, H14 1.083
C12: F3 1.340, C5 1.495, F7 1.337, F9 1.338

SMILES: C[C@H]1N[C@@H]1C(F)(F)F

Atoms in the order of the SMILES: C6, C10, N8, C5, C12, F3, F7, F9


Positions:
H1 -0.715 1.623 3.684
C2 0.631 0.862 2.175
H3 0.161 0.086 -3.199
C4 -1.265 1.347 -2.154
H5 1.068 1.360 -0.558
H6 1.789 -2.314 2.057
H7 -2.192 1.040 -4.110
C8 1.339 -0.248 1.709
Br9 3.740 0.975 0.781
C10 2.165 -0.172 0.463
H11 0.363 -2.484 4.092
H12 -0.773 2.270 -2.453
F13 -1.009 -0.530 5.067
C14 0.254 -0.547 -1.145
C15 -0.500 0.014 -2.331
C16 -0.164 0.774 3.308
C17 -1.837 -0.636 -2.751
C18 0.449 -1.558 3.544
H19 -1.820 -1.374 -3.550
H20 -0.433 -0.641 -0.300
H21 -1.619 1.445 -1.126
H22 0.714 1.808 1.657
C23 -2.372 0.777 -3.069
H24 0.615 -1.554 -1.373
C25 1.242 -1.449 2.405
C26 -0.240 -0.440 3.971
H27 -2.344 -1.061 -1.883
H28 -3.405 1.001 -2.819
H29 2.602 -1.146 0.254
C30 1.426 0.348 -0.758
H31 2.130 0.422 -1.588

Bonds of each atom but hydrogen, with their lengths:
C2: C8 1.397, C16 1.387, H22 1.082
C4: H12 1.088, C15 1.547, H21 1.092, C23 1.545
C8: C2 1.397, C10 1.497, C25 1.391
Br9: C10 1.974
C10: C8 1.497, Br9 1.974, H29 1.088, C30 1.519
F13: C26 1.342
C14: C15 1.513, H20 1.093, H24 1.094, C30 1.525
C15: H3 1.093, C4 1.547, C14 1.513, C17 1.545
C16: H1 1.080, C2 1.387, C26 1.385
C17: C15 1.545, H19 1.088, C23 1.544, H27 1.091
C18: H11 1.079, C25 1.392, C26 1.381
C23: C4 1.545, H7 1.089, C17 1.544, H28 1.086
C25: H6 1.081, C8 1.391, C18 1.392
C26: F13 1.342, C16 1.385, C18 1.381
C30: H5 1.092, C10 1.519, C14 1.525, H31 1.091

Aromatic bonds: C2:C8, C2:C16, C8:C25, C16:C26, C18:C25, C18:C26

SMILES: Fc1ccc([C@H](Br)CCC2CCC2)cc1

Atoms in the order of the SMILES: F13, C26, C18, C25, C8, C10, Br9, C30, C14, C15, C4, C23, C17, C2, C16


Positions:
C1 -0.729 0.088 -3.763
O2 0.992 -1.947 2.195
H3 2.037 0.505 0.038
C4 -0.919 0.561 1.232
C5 1.047 0.517 0.462
C6 0.522 0.560 1.891
H7 0.858 -1.500 4.533
C8 -0.185 0.475 -0.075
H9 0.727 1.482 2.437
N10 -0.712 0.381 -1.354
B11 0.773 -0.724 2.765
C12 0.055 0.221 -2.483
H13 -1.472 1.485 1.397
O14 0.721 -0.643 4.122
H15 -1.553 -0.291 1.482
O16 1.266 0.174 -2.430
H17 -1.712 0.404 -1.449
H18 -1.177 -0.905 -3.816
H19 1.044 -1.883 1.239
H20 -0.051 0.212 -4.600
H21 -1.527 0.825 -3.823

Bonds of each atom but hydrogen, with their lengths:
C1: C12 1.507, H18 1.091, H20 1.084, H21 1.088
O2: B11 1.367, H19 0.960
C4: C6 1.585, C8 1.501, H13 1.089, H15 1.091
C5: H3 1.077, C6 1.523, C8 1.345
C6: C4 1.585, C5 1.523, H9 1.091, B11 1.573
C8: C4 1.501, C5 1.345, N10 1.387
N10: C8 1.387, C12 1.374, H17 1.005
B11: O2 1.367, C6 1.573, O14 1.360
C12: C1 1.507, N10 1.374, O16 1.213
O14: H7 0.960, B11 1.360
O16: C12 1.213

Double bonds: C5=C8, C12=O16

SMILES: CC(=O)NC1=C[C@H](B(O)O)C1

Atoms in the order of the SMILES: C1, C12, O16, N10, C8, C5, C6, B11, O14, O2, C4


Positions:
H1 0.584 -1.300 0.689
O2 -1.471 0.653 -0.919
H3 1.363 1.747 1.844
C4 0.042 -0.497 0.227
C5 -2.038 -1.680 -0.804
F6 -3.168 -1.590 -0.062
N7 -0.511 1.571 -0.513
F8 -1.432 -2.846 -0.497
H9 -2.321 -1.690 -1.855
C10 -1.117 -0.558 -0.465
C11 1.533 1.605 0.777
C12 2.782 0.861 0.608
C13 0.372 0.885 0.165
N14 3.756 0.250 0.486
H15 1.626 2.589 0.321

Bonds of each atom but hydrogen, with their lengths:
O2: N7 1.389, C10 1.341
C4: H1 1.073, C10 1.351, C13 1.422
C5: F6 1.355, F8 1.349, H9 1.088, C10 1.491
F6: C5 1.355
N7: O2 1.389, C13 1.308
F8: C5 1.349
C10: O2 1.341, C4 1.351, C5 1.491
C11: H3 1.090, C12 1.464, C13 1.497, H15 1.089
C12: C11 1.464, N14 1.156
C13: C4 1.422, N7 1.308, C11 1.497
N14: C12 1.156

Triple bond: C12#N14
Aromatic bonds: O2:N7, O2:C10, C4:C10, C4:C13, N7:C13

SMILES: N#CCc1cc(C(F)F)on1

Atoms in the order of the SMILES: N14, C12, C11, C13, C4, C10, C5, F8, F6, O2, N7


Positions:
H1 -1.959 0.329 1.630
H2 0.390 -0.049 -3.799
H3 0.422 -3.033 3.488
H4 1.516 1.233 -3.322
C5 -1.747 1.803 -2.946
H6 -0.473 -3.030 1.963
C7 1.024 -0.477 0.305
C8 0.171 -1.062 2.621
H9 1.276 -2.806 1.963
H10 1.185 0.634 3.526
C11 0.886 0.114 -0.942
H12 0.246 1.583 -4.479
N13 -0.408 1.454 -2.519
C14 0.015 -0.413 1.267
H15 2.270 -0.603 2.896
C16 0.357 -2.574 2.503
C17 -1.146 0.267 0.916
H18 -0.755 -0.877 3.173
C19 -0.282 0.817 -1.286
H20 1.698 0.028 -1.647
H21 -2.233 1.373 -0.542
C22 -1.305 0.867 -0.328
H23 1.945 -1.003 0.524
H24 -2.415 0.935 -3.004
C25 0.480 1.022 -3.578
C26 1.323 -0.441 3.410
H27 -2.188 2.531 -2.267
H28 -1.690 2.264 -3.929
H29 1.398 -0.889 4.401

Bonds of each atom but hydrogen, with their lengths:
C5: N13 1.448, H24 1.097, H27 1.089, H28 1.087
C7: C11 1.387, C14 1.396, H23 1.083
C8: C14 1.510, C16 1.528, H18 1.094, C26 1.528
C11: C7 1.387, C19 1.406, H20 1.079
N13: C5 1.448, C19 1.394, C25 1.448
C14: C7 1.396, C8 1.510, C17 1.391
C16: H3 1.089, H6 1.090, C8 1.528, H9 1.091
C17: H1 1.084, C14 1.391, C22 1.390
C19: C11 1.406, N13 1.394, C22 1.402
C22: C17 1.390, C19 1.402, H21 1.078
C25: H2 1.097, H4 1.088, H12 1.087, N13 1.448
C26: C8 1.528, H10 1.090, H15 1.090, H29 1.090

Aromatic bonds: C7:C11, C7:C14, C11:C19, C14:C17, C17:C22, C19:C22

SMILES: CC(C)c1ccc(N(C)C)cc1

Atoms in the order of the SMILES: C26, C8, C16, C14, C17, C22, C19, N13, C25, C5, C11, C7